**Computed addition of hydrogen cyanide to the carbonyl group with C#N by substituent (gas phase, 298.15 K, ±0.4 kcal/mol)**

| substituent | molecule | product | reaction enthalpy (kcal/mol) |
| --- | --- | --- | --- |
| aminomethyl | NCC(=O)CCl | N#CC(O)(CN)CCl | -14.9 |
| H | O=CCCl | N#CC(O)CCl | -14.7 |
| carboxy | O=C(O)C(=O)CCl | N#CC(O)(CCl)C(=O)O | -13.7 |
| allyl | C=CCC(=O)CCl | C=CCC(O)(C#N)CCl | -13.6 |
| cyanomethyl | N#CCC(=O)CCl | N#CCC(O)(C#N)CCl | -12.1 |
| 4-methylphenyl | Cc1ccc(C(=O)CCl)cc1 | Cc1ccc(C(O)(C#N)CCl)cc1 | -10.4 |
| cyano | N#CC(=O)CCl | N#CC(O)(C#N)CCl | -10.2 |
| 2-thienyl | O=C(CCl)c1cccs1 | N#CC(O)(CCl)c1cccs1 | -8.3 |